# Bond lengths and angles (computed, gas phase, atoms numbered as in the SMILES, hydrogens last)

## NS(=O)(=O)c1cnc2nn[nH]c2c1

bond: length (Å)
N1-S2: 1.638
S2=O3: 1.425
S2=O4: 1.427
S2-C5: 1.763
C5:C6: 1.417
C6:N7: 1.319
N7:C8: 1.340
C8:N9: 1.375
N9:N10: 1.289
N10:N11: 1.356
N11:C12: 1.353
C12:C13: 1.395
C13:C5: 1.378
C12:C8: 1.399

angle: value (degrees)
N1-S2-O3: 106.8
N1-S2-O4: 108.3
N1-S2-C5: 103.4
O3-S2-O4: 122.5
O3-S2-C5: 107.4
O4-S2-C5: 106.8
S2-C5-C6: 119.1
S2-C5-C13: 119.0
C6-C5-C13: 121.9
C5-C6-N7: 123.9
C6-N7-C8: 114.5
N7-C8-N9: 126.2
N7-C8-C12: 125.1
N9-C8-C12: 108.7

## NS(=O)(=O)c1cnc[nH]1

bond: length (Å)
N1-S2: 1.642
S2=O3: 1.429
S2=O4: 1.423
S2-C5: 1.727
C5:C6: 1.370
C6:N7: 1.369
N7:C8: 1.316
C8:N9: 1.354
N9:C5: 1.373

angle: value (degrees)
N1-S2-O3: 105.4
N1-S2-O4: 109.4
N1-S2-C5: 104.0
O3-S2-O4: 122.9
O3-S2-C5: 107.2
O4-S2-C5: 106.5
S2-C5-C6: 131.7
S2-C5-N9: 122.3
C6-C5-N9: 106.0
C5-C6-N7: 109.9
C6-N7-C8: 105.3
N7-C8-N9: 112.2
C8-N9-C5: 106.5